## Computed geometry and vibrations (gas phase, Å, at the energy minimum)

### CCN(C(=O)COC(F)(F)F)[C@@H]1C[C@@H](F)N1P(C)C, C10H17F4N2O2P

36
CCN(C(=O)COC(F)(F)F)[C@@H]1C[C@@H](F)N1P(C)C
H 1.30 3.22 2.24
H -3.34 1.56 0.03
F 3.68 -0.29 -2.91
C 0.50 1.33 1.58
C -1.28 1.53 -0.98
H -0.54 1.59 1.72
C 2.55 0.35 -2.63
H -0.41 -0.48 -1.15
O 2.58 -0.33 1.13
H -1.21 1.67 -2.06
H -1.51 -2.69 2.79
H 1.21 -2.02 -0.96
C 1.37 2.56 1.37
H 0.84 0.78 2.46
H -1.00 -2.71 -0.37
C -2.07 -2.69 -0.17
N 0.56 0.42 0.43
C -2.60 0.95 -0.47
F -3.28 0.31 -1.52
H 1.05 3.12 0.50
C 1.87 -1.16 -0.97
F 2.12 0.94 -3.73
H -1.32 -0.96 3.10
C -1.27 -1.73 2.33
H -2.37 -3.66 0.23
F 2.85 1.30 -1.73
H -2.61 -2.51 -1.10
H 2.90 -1.51 -0.96
C 1.69 -0.31 0.29
C -0.61 0.27 -0.39
O 1.59 -0.48 -2.20
H 2.41 2.28 1.25
H -0.99 2.44 -0.46
H -0.26 -1.77 1.93
N -1.87 0.03 0.35
P -2.53 -1.38 1.04

Harmonic vibrations (cm^-1): 22, 28, 37, 49, 58, 73, 74, 98, 117, 128, 143, 174, 193, 207, 214, 234, 244, 262, 272, 289, 294, 354, 386, 426, 442, 445, 468, 511, 527, 572, 602, 628, 655, 675, 691, 707, 720, 736, 790, 824, 834, 866, 871, 903, 919, 946, 964, 966, 997, 1026, 1058, 1066, 1095, 1099, 1120, 1155, 1178, 1192, 1205, 1230, 1252, 1264, 1274, 1308, 1312, 1317, 1329, 1333, 1365, 1371, 1383, 1394, 1414, 1422, 1462, 1464, 1472, 1473, 1479, 1485, 1499, 1504, 1511, 1517, 1725, 3024, 3032, 3046, 3075, 3093, 3102, 3108, 3117, 3118, 3119, 3127, 3131, 3132, 3140, 3145, 3158, 3173
Zero-point energy: 737.1 kJ/mol
Entropy at 298.15 K (vibrations below 60 cm^-1 counted as 60): 630.8 J/(mol K)
Rotational constants (GHz): 0.489, 0.226, 0.210

### CCN(C(=O)COC(F)(F)F)[C@@H]1C[C@H](F)N1P(C)C, C10H17F4N2O2P

36
CCN(C(=O)COC(F)(F)F)[C@@H]1C[C@H](F)N1P(C)C
C 2.20 -1.94 -1.95
H -2.37 -0.38 -1.55
O 0.29 0.42 3.24
H -3.56 0.92 -1.67
H 2.43 0.87 -1.53
H -1.35 -0.77 3.75
C 0.02 -1.13 -3.46
H -0.29 -1.43 2.47
C 1.27 -0.09 4.00
C 0.26 0.42 0.33
C -2.94 0.35 -0.98
N 0.49 0.06 -1.07
F 1.96 -1.05 3.35
H 0.74 -0.27 1.03
N -1.12 0.57 0.69
H 2.69 -2.04 -0.98
H 0.13 -2.04 -4.06
O -2.84 0.28 2.14
C 1.10 1.69 0.09
H 2.74 -1.20 -2.55
C 1.40 1.15 -1.30
H 1.96 1.82 0.75
F 0.99 1.98 -2.34
C -1.66 0.14 1.87
P 0.43 -1.52 -1.72
C -0.74 -0.53 2.88
H 0.51 2.60 0.06
H 2.26 -2.90 -2.45
H -2.59 1.99 0.37
H -1.39 1.83 -0.92
H -3.59 -0.18 -0.29
C -2.01 1.28 -0.22
F 2.11 0.88 4.30
H 0.67 -0.35 -3.87
H -1.02 -0.80 -3.53
F 0.82 -0.65 5.13

Harmonic vibrations (cm^-1): 18, 23, 33, 43, 54, 61, 76, 105, 121, 138, 148, 164, 193, 202, 213, 219, 228, 233, 266, 291, 314, 353, 376, 425, 440, 446, 467, 484, 536, 578, 587, 625, 631, 675, 692, 709, 718, 756, 783, 809, 829, 873, 901, 906, 933, 960, 968, 977, 1020, 1046, 1072, 1087, 1092, 1114, 1127, 1157, 1159, 1182, 1194, 1250, 1256, 1264, 1272, 1281, 1310, 1315, 1331, 1339, 1369, 1387, 1389, 1407, 1416, 1432, 1462, 1465, 1471, 1476, 1480, 1482, 1496, 1507, 1515, 1521, 1728, 3025, 3034, 3049, 3066, 3073, 3080, 3102, 3113, 3121, 3123, 3123, 3128, 3133, 3135, 3149, 3159, 3170
Zero-point energy: 737.1 kJ/mol
Entropy at 298.15 K (vibrations below 60 cm^-1 counted as 60): 633.7 J/(mol K)
Rotational constants (GHz): 0.467, 0.213, 0.184

### CCN(C(=O)N[C@@H]1C[C@@H](NC)CN1)[C@@H](N)c1cc[nH]c1, C13H24N6O

44
CCN(C(=O)N[C@@H]1C[C@@H](NC)CN1)[C@@H](N)c1cc[nH]c1
H -1.95 -0.12 -0.69
C 0.41 -0.55 1.62
H -0.39 -3.53 -1.68
H 3.23 0.88 -0.73
H 3.51 -0.16 0.50
H 3.37 1.10 3.61
H 0.33 0.73 3.68
C 1.24 1.09 3.21
H 1.13 2.17 3.06
H -4.18 -1.58 -2.88
C -0.40 -2.21 0.03
N 0.36 4.13 -0.55
H -3.11 -1.51 -4.29
H -4.07 -2.96 -3.99
C 1.24 3.56 0.33
N 1.34 0.45 1.90
N 2.79 0.33 -0.01
N 0.38 -1.01 0.34
H 2.50 -0.28 4.27
C -2.27 -1.16 -0.83
C -0.20 3.15 -1.33
C -1.58 -1.77 -2.07
H 2.76 1.82 1.50
H 0.60 -2.09 -1.90
C -3.50 -2.17 -3.51
H 1.80 4.15 1.03
C -0.33 -2.46 -1.47
H -3.36 -1.17 -0.92
N -1.83 -2.04 0.24
H 0.06 0.99 -1.36
H -0.93 3.40 -2.09
H -2.71 -3.44 -2.12
C 1.24 2.20 0.12
C 2.44 0.79 4.08
H -1.31 -1.00 -2.78
H -0.05 -3.05 0.64
H -2.00 -1.68 1.17
N -2.38 -2.75 -2.79
H 2.36 1.30 5.04
C 2.07 1.22 0.90
H 0.17 5.11 -0.61
O -0.33 -0.99 2.50
H 1.19 -0.80 -0.22
C 0.32 1.94 -0.95

Harmonic vibrations (cm^-1): 6, 18, 31, 48, 63, 74, 87, 107, 125, 142, 160, 202, 211, 223, 240, 248, 274, 287, 312, 321, 384, 404, 411, 437, 474, 480, 488, 517, 587, 640, 648, 685, 692, 700, 714, 747, 759, 780, 790, 798, 804, 865, 869, 873, 903, 904, 908, 930, 956, 957, 978, 980, 1012, 1044, 1066, 1069, 1084, 1095, 1105, 1113, 1116, 1139, 1152, 1158, 1172, 1174, 1191, 1210, 1225, 1254, 1267, 1272, 1281, 1291, 1298, 1314, 1318, 1360, 1370, 1381, 1387, 1394, 1407, 1417, 1434, 1452, 1458, 1469, 1479, 1492, 1496, 1498, 1501, 1504, 1508, 1515, 1528, 1530, 1574, 1606, 1635, 1707, 2977, 2989, 3007, 3027, 3032, 3053, 3065, 3069, 3073, 3090, 3100, 3119, 3122, 3125, 3147, 3257, 3264, 3281, 3493, 3500, 3502, 3548, 3594, 3694
Zero-point energy: 1016.2 kJ/mol
Entropy at 298.15 K (vibrations below 60 cm^-1 counted as 60): 615.8 J/(mol K)
Rotational constants (GHz): 0.479, 0.224, 0.176

### CCN(C(=O)N[C@@H]1C[C@@H](NC)CN1)[C@H](N)c1cc[nH]c1, C13H24N6O

44
CCN(C(=O)N[C@@H]1C[C@@H](NC)CN1)[C@H](N)c1cc[nH]c1
H 1.83 -0.83 -2.67
H -0.53 -4.04 -1.59
H 5.14 0.32 0.59
H -3.72 1.47 0.06
H -1.04 -4.24 0.09
N -1.04 -0.16 -0.30
H -1.75 -2.96 -0.90
N -3.00 0.87 0.45
H -3.62 1.54 2.35
H -2.03 1.37 -1.35
H -1.63 -0.96 -0.18
N -2.75 3.73 1.18
H 1.20 -3.15 -0.09
C 3.85 -2.42 -0.40
C -3.42 4.36 2.30
N 4.59 -0.41 0.17
H -2.20 4.42 0.68
C 1.86 -1.64 -1.95
H 0.05 -2.10 0.71
C 4.79 -1.75 0.34
C -1.87 2.63 1.57
H -2.11 0.62 2.33
H -0.03 1.84 0.73
C 3.05 -1.43 -1.05
C -1.78 1.10 -0.32
C -0.99 2.22 0.39
H -3.98 5.22 1.96
C 3.54 -0.20 -0.68
C 0.29 -2.57 -0.24
H -1.28 2.89 2.46
H -2.72 4.69 3.09
N 0.59 -1.54 -1.22
H 2.85 -3.12 -2.93
H -4.13 3.67 2.75
C 0.06 -0.27 -1.11
N 1.92 -2.97 -2.55
H 1.27 -3.02 -3.32
C -2.70 1.37 1.79
C -0.83 -3.51 -0.69
H 3.20 0.78 -0.95
H -0.79 3.05 -0.28
H 5.58 -2.12 0.98
H 3.74 -3.48 -0.48
O 0.53 0.71 -1.69

Harmonic vibrations (cm^-1): 19, 30, 39, 49, 66, 76, 98, 102, 120, 129, 171, 174, 210, 213, 232, 254, 272, 281, 289, 331, 350, 371, 409, 428, 450, 494, 502, 510, 556, 592, 643, 665, 678, 711, 716, 744, 752, 782, 793, 810, 822, 842, 862, 865, 867, 890, 906, 920, 944, 963, 970, 987, 1008, 1047, 1055, 1071, 1082, 1084, 1110, 1116, 1122, 1139, 1142, 1157, 1160, 1178, 1181, 1194, 1241, 1252, 1259, 1275, 1289, 1299, 1315, 1322, 1333, 1361, 1366, 1385, 1391, 1397, 1413, 1421, 1432, 1450, 1460, 1470, 1476, 1481, 1488, 1492, 1497, 1503, 1506, 1512, 1522, 1526, 1528, 1605, 1645, 1702, 2969, 2973, 3036, 3054, 3057, 3066, 3078, 3082, 3089, 3102, 3121, 3121, 3127, 3129, 3134, 3248, 3269, 3274, 3501, 3534, 3535, 3592, 3620, 3694
Zero-point energy: 1015.7 kJ/mol
Entropy at 298.15 K (vibrations below 60 cm^-1 counted as 60): 620.7 J/(mol K)
Rotational constants (GHz): 0.606, 0.165, 0.144

### CCN(C(=O)N[C@@H]1C[C@H](NC)CN1)[C@@H](N)c1cc[nH]c1, C13H24N6O

44
CCN(C(=O)N[C@@H]1C[C@H](NC)CN1)[C@@H](N)c1cc[nH]c1
H 1.24 -0.77 -0.48
N 2.68 3.56 1.23
H -0.96 2.21 -0.80
H 3.64 3.44 0.94
H -2.21 -0.47 2.98
C -1.40 -3.29 1.76
O -0.98 -0.00 -2.56
H 1.82 3.78 -0.70
H -3.75 -2.82 -2.49
H -3.18 -1.35 -1.70
C 0.85 1.27 -1.01
C 0.35 2.95 0.63
H 3.00 1.63 -0.94
N -0.23 1.88 -0.20
H 1.48 -3.18 0.67
H -0.23 3.87 0.54
C -0.90 -2.37 0.79
H 0.36 2.66 1.69
C -0.30 -0.69 -1.81
H -3.06 -2.90 -0.87
C -1.20 -1.11 1.24
H 0.82 1.67 -2.02
H -1.40 -3.66 -2.60
H 3.19 5.27 2.32
H -1.58 -2.11 -3.43
N 0.74 -0.16 -1.10
N -0.50 -2.05 -1.67
C -2.98 -2.41 -1.83
H 2.53 5.63 0.71
C 2.12 1.69 -0.29
H -1.01 -0.13 0.82
H 2.28 1.06 0.58
H 1.47 5.07 2.01
H -2.49 -2.87 3.67
C -0.17 -2.79 -0.46
C -1.99 -2.56 2.76
H -0.50 -3.81 -0.67
N -1.86 -1.24 2.43
C 1.80 3.10 0.17
C 2.46 4.96 1.57
N 1.27 -2.74 -0.21
C -1.61 -2.60 -2.46
H 1.76 -3.24 -0.94
H -1.35 -4.37 1.72

Harmonic vibrations (cm^-1): 17, 22, 51, 57, 66, 78, 89, 107, 121, 136, 146, 170, 206, 217, 230, 244, 258, 277, 288, 346, 383, 390, 432, 439, 450, 478, 516, 527, 544, 575, 634, 646, 654, 671, 692, 716, 760, 785, 792, 803, 811, 849, 859, 880, 897, 906, 912, 929, 948, 955, 979, 1019, 1036, 1055, 1076, 1081, 1086, 1098, 1101, 1111, 1133, 1143, 1153, 1172, 1192, 1199, 1214, 1230, 1238, 1246, 1256, 1267, 1286, 1301, 1324, 1330, 1355, 1366, 1373, 1386, 1397, 1405, 1416, 1417, 1430, 1442, 1462, 1467, 1477, 1487, 1492, 1496, 1499, 1505, 1511, 1524, 1527, 1527, 1574, 1607, 1634, 1714, 2927, 2970, 3004, 3014, 3039, 3040, 3045, 3056, 3079, 3085, 3111, 3114, 3126, 3127, 3140, 3212, 3234, 3273, 3492, 3508, 3523, 3575, 3592, 3688
Zero-point energy: 1015.3 kJ/mol
Entropy at 298.15 K (vibrations below 60 cm^-1 counted as 60): 620.3 J/(mol K)
Rotational constants (GHz): 0.528, 0.202, 0.174

### CCN(C(=O)N[C@@H]1CCC[C@@H]1CCO)c1ccnc(Cl)n1, C14H21ClN4O2

42
CCN(C(=O)N[C@@H]1CCC[C@@H]1CCO)c1ccnc(Cl)n1
C -0.01 -2.38 -0.54
H -3.23 -1.47 2.62
H -0.11 -2.43 -1.63
H -3.56 0.40 0.61
H 1.55 -3.86 -0.54
H 0.70 -1.58 -0.32
H 0.07 -5.56 -0.05
H -1.37 -2.87 2.13
H 3.30 4.30 1.63
C 2.48 3.60 1.50
H -2.33 -0.82 -1.42
C -2.00 -0.77 -0.38
N 0.44 1.86 1.27
H -2.04 -2.88 -0.16
H 1.32 3.48 -2.14
N 0.55 1.87 -1.07
Cl 0.14 1.67 3.82
H 2.62 3.59 -0.62
C -2.51 -0.98 1.97
H 3.17 1.73 -1.92
C -1.32 -1.91 1.62
C 1.15 2.42 -2.29
N 1.90 3.16 2.63
C 2.09 3.22 0.24
H -0.86 0.74 0.64
C 0.92 2.31 2.42
C 0.59 -3.68 -0.05
C 1.02 2.31 0.14
H 0.40 2.31 -3.07
C 2.42 1.69 -2.70
C -3.14 -0.60 0.62
H -3.93 -1.30 0.36
H -0.38 -1.44 1.92
O -0.32 -4.73 -0.34
O -0.50 0.39 -2.45
C -0.39 0.81 -1.31
C -1.35 -2.07 0.09
N -1.10 0.37 -0.27
H 0.78 -3.63 1.03
H -2.16 -0.10 2.50
H 2.83 2.15 -3.60
H 2.19 0.65 -2.91

Harmonic vibrations (cm^-1): 12, 25, 44, 47, 67, 81, 95, 104, 114, 120, 127, 179, 191, 199, 211, 229, 246, 265, 292, 334, 377, 393, 418, 422, 443, 447, 471, 500, 513, 590, 640, 654, 671, 690, 695, 751, 772, 784, 791, 814, 830, 834, 854, 870, 908, 921, 946, 961, 978, 999, 1005, 1008, 1023, 1041, 1047, 1071, 1107, 1115, 1122, 1140, 1154, 1170, 1184, 1197, 1220, 1231, 1238, 1250, 1257, 1257, 1270, 1294, 1299, 1313, 1327, 1333, 1334, 1346, 1372, 1386, 1394, 1394, 1413, 1417, 1428, 1455, 1478, 1493, 1497, 1499, 1501, 1512, 1517, 1523, 1530, 1579, 1589, 1635, 1756, 3006, 3027, 3029, 3044, 3045, 3053, 3058, 3061, 3087, 3088, 3093, 3108, 3117, 3119, 3124, 3137, 3161, 3190, 3258, 3475, 3859
Zero-point energy: 925.8 kJ/mol
Entropy at 298.15 K (vibrations below 60 cm^-1 counted as 60): 628.9 J/(mol K)
Rotational constants (GHz): 0.339, 0.213, 0.163